# Calculated acidities (isolated molecules, 298.15 K, machine-learned potential, ±0.6 kcal/mol)

## CCC=C(O)Cc1ccc(C(F)(F)F)cc1

ion formed: atom; deprotonation enthalpy (kcal/mol)
CCC=C([O-])Cc1ccc(C(F)(F)F)cc1: O; 344.8

## COc1cc2c[nH]cc2nn1

COc1cc2c[n-]cc2nn1: N; 335.1

## NCNC(C=Cc1ccc2cnnnc2c1)c1cn[nH]c1F

NCNC(C=Cc1ccc2cnnnc2c1)c1cn[n-]c1F: N; 331.5
NC[N-]C(C=Cc1ccc2cnnnc2c1)c1cn[nH]c1F: N; 366.3

## CC(=O)N1CCC(C#N)CC1=O

CC(=O)N1CCC(C#N)[CH-]C1=O: C; 346.8
[CH2-]C(=O)N1CCC(C#N)CC1=O: C; 358.4
CC(=O)N1CC[C-](C#N)CC1=O: C; 359.5

## O=[N+]([O-])c1cccc(S(=O)(=O)NCS)c1

O=[N+]([O-])c1cccc(S(=O)(=O)NC[S-])c1: S; 327.8
O=[N+]([O-])c1cccc(S(=O)(=O)[N-]CS)c1: N; 328.1